# Calculated electron affinities of radicals (isolated molecules, 298.15 K, from a machine-learned potential, ±2 kJ/mol)

radical: anion; electron affinity (kJ/mol)
[CH2]S(=O)(=O)CP: [CH2-]S(=O)(=O)CP; 231
CS(=O)(=O)[CH]P: CS(=O)(=O)[CH-]P; 242
[CH2]S(=O)(=O)CPCCO: [CH2-]S(=O)(=O)CPCCO; 244
CS(=O)(=O)[CH]PCCO: CS(=O)(=O)[CH-]PCCO; 256
CS(=O)(=O)CPCC[O]: CS(=O)(=O)CPCC[O-]; 275
[CH2]S(=O)(=O)PCCN: [CH2-]S(=O)(=O)PCCN; 238
CS(=O)[CH]PBr: CS(=O)[CH-]PBr; 298
[CH2]S(=O)PCCC(=O)O: [CH2-]S(=O)PCCC(=O)O; 251
CS(=O)PC[CH]C(=O)O: CS(=O)PC[CH-]C(=O)O; 211
CS(=O)PCCC([O])=O: CS(=O)PCCC(=O)[O-]; 391